Conformers (computed, gas phase, atoms numbered as in the SMILES, hydrogens last, ±0.4 kJ/mol)

C[C@H]1CCC[C@H]2C[C@@H]2C1:

conformer	shape	ΔE (kJ/mol)
1	differs in other angles	0.00
2	differs in other angles	5.67

C[C@H]1CCC[C@@H]2C[C@H]2C1:

conformer	shape	ΔE (kJ/mol)
1	differs in other angles	0.00
2	differs in other angles	7.59